Geometry and vibrations (calculated, gas phase, Å, at the energy minimum)

OB(O)[C@H](O)[C@H](Cc1ncsc1F)c1nc[nH]n1, C8H10BFN4O3S

Frequencies (harmonic, cm-1): 25, 38, 49, 57, 71, 80, 128, 149, 184, 206, 240, 275, 294, 333, 362, 390, 394, 450, 512, 520, 523, 527, 562, 570, 591, 626, 638, 673, 700, 709, 714, 737, 776, 800, 854, 867, 875, 940, 956, 990, 1006, 1021, 1056, 1073, 1089, 1104, 1117, 1174, 1198, 1202, 1244, 1269, 1277, 1290, 1307, 1340, 1361, 1367, 1396, 1399, 1450, 1462, 1468, 1483, 1490, 1498, 1557, 1623, 3001, 3031, 3065, 3132, 3228, 3270, 3682, 3745, 3780, 3851
Zero-point energy: 535.3 kJ/mol
Entropy at 298.15 K (vibrations below 60 cm^-1 counted as 60): 546.0 J/(mol K)
Rotational constants (GHz): 0.453, 0.343, 0.227

28
OB(O)[C@H](O)[C@H](Cc1ncsc1F)c1nc[nH]n1 C8H10BFN4O3S
H 1.4581 0.2996 -0.1239
C -1.0396 -0.1773 1.0945
H -0.5876 -0.2498 -4.2741
N -2.2509 -0.0952 -1.5979
H -2.9606 -0.8398 -3.4726
C 0.2939 -2.0499 2.1739
H -2.0855 -0.4194 0.9021
N -0.1895 0.3967 -2.3695
O 1.2141 2.2231 -0.8626
B 1.3866 1.8054 1.4900
C -1.0037 0.3865 -1.3272
H -1.1744 1.7686 0.2379
O 1.9311 3.0462 1.5220
H 1.0529 -3.8639 -0.6461
H -0.9700 0.2626 2.0864
S 1.1413 -3.4933 1.7761
N -0.9587 -0.1242 -3.3508
N 0.0297 -2.1172 -0.0907
C 0.8905 1.2111 0.1010
C -0.2343 -1.4376 1.0822
H 1.6436 1.5505 3.3880
H 1.9428 3.3974 0.6238
C -2.1775 -0.4114 -2.8719
H 1.0386 1.8462 -1.7326
O 1.2851 1.0756 2.6347
C 0.7312 -3.1871 0.1293
C -0.6028 0.8564 0.0409
F 0.1954 -1.6598 3.4371

OB(O)[C@H](O)[C@@H](Cc1ncsc1F)c1nc[nH]n1, C8H10BFN4O3S

Frequencies (harmonic, cm-1): 31, 39, 58, 64, 76, 86, 112, 124, 169, 198, 240, 269, 272, 316, 336, 372, 399, 419, 493, 520, 528, 530, 535, 553, 596, 645, 652, 663, 676, 697, 717, 750, 796, 805, 854, 874, 877, 907, 954, 993, 1010, 1020, 1024, 1061, 1079, 1110, 1130, 1165, 1178, 1209, 1248, 1252, 1281, 1298, 1306, 1336, 1341, 1367, 1385, 1406, 1449, 1463, 1470, 1482, 1487, 1497, 1552, 1615, 2990, 3059, 3063, 3122, 3232, 3270, 3680, 3778, 3798, 3856
Zero-point energy: 533.9 kJ/mol
Entropy at 298.15 K (vibrations below 60 cm^-1 counted as 60): 549.6 J/(mol K)
Rotational constants (GHz): 0.734, 0.252, 0.228

28
OB(O)[C@H](O)[C@@H](Cc1ncsc1F)c1nc[nH]n1 C8H10BFN4O3S
O 1.5662 -0.9194 -2.3138
H 0.5584 2.3812 0.4532
H 0.4228 1.5211 -1.6286
H -1.5254 -1.0543 1.1457
C 0.5099 -1.6610 0.9242
C -0.6573 0.1904 -0.3705
N -2.7940 2.9756 0.0926
H -4.7543 2.1433 0.0814
C -1.7647 1.1846 -0.2149
H 2.3373 -1.4437 -2.5402
S 1.9580 -3.7021 0.3464
C 0.6539 0.8764 -0.7707
N -3.0834 0.8336 -0.1833
F -0.3385 -3.0670 -0.8243
C -0.5508 -0.6083 0.9432
N 1.5863 -1.6028 1.7870
H -0.9396 -0.4908 -1.1767
C 0.5579 -2.7387 0.0973
O 1.1891 1.6722 0.2899
H -2.9379 3.9593 0.2265
H -0.3143 0.0729 1.7586
B 1.8049 -0.1057 -1.2472
C 2.4028 -2.5913 1.5913
H 3.0108 0.5345 0.0805
C -3.6930 1.9844 0.0061
O 3.0251 -0.0856 -0.6569
H 3.3136 -2.7387 2.1491
N -1.5439 2.4797 -0.0458

C=Cc1nc[nH]n1, C4H5N3

Frequencies (harmonic, cm-1): 113, 220, 275, 492, 534, 616, 676, 688, 807, 873, 954, 988, 997, 1017, 1046, 1105, 1168, 1298, 1311, 1366, 1411, 1482, 1509, 1542, 1694, 3161, 3197, 3259, 3269, 3683
Zero-point energy: 243.7 kJ/mol
Entropy at 298.15 K (vibrations below 60 cm^-1 counted as 60): 320.0 J/(mol K)
Rotational constants (GHz): 8.345, 2.152, 1.711

12
C=Cc1nc[nH]n1 C4H5N3
N -1.4948 -1.2224 -0.9344
H 2.8222 1.6199 0.9975
C 1.4790 0.3654 -0.0263
H -2.0015 -1.8685 -1.5102
C -1.9345 -0.4426 0.0676
H 1.0572 1.6616 1.5714
C 0.1239 -0.1388 -0.1943
H 2.2148 -0.0407 -0.7063
H -2.9605 -0.4198 0.3906
N -0.1696 -1.0420 -1.1202
C 1.8066 1.2677 0.9003
N -0.9429 0.2604 0.5643